**Conformers of C[S@](=O)C[C@@H](CO)[N+](=O)[O-] (calculated, isolated molecules, atoms numbered as in the SMILES, hydrogens last, ±0.4 kJ/mol)**

conformer	shape	relative energy (kJ/mol)
1	C1-S2-C4-C5 -172°; S2-C4-C5-C6 -43°; C4-C5-C6-O7 -54°; C5-C6-O7-H19 84°; C4-C5-N8-O9 -11°; hydrogen bond O7-H···O3 1.89 Å	0.0
2	C1-S2-C4-C5 50°; S2-C4-C5-C6 62°; C4-C5-C6-O7 -80°; C5-C6-O7-H19 78°; C4-C5-N8-O9 -63°; hydrogen bond O7-H···O3 1.78 Å	2.4
3	C1-S2-C4-C5 -177°; S2-C4-C5-C6 -48°; C4-C5-C6-O7 -52°; C5-C6-O7-H19 87°; C4-C5-N8-O9 -92°; hydrogen bond O7-H···O3 1.92 Å	6.0
4	C1-S2-C4-C5 168°; S2-C4-C5-C6 69°; C4-C5-C6-O7 50°; C5-C6-O7-H19 72°; C4-C5-N8-O9 66°; hydrogen bond O7-H···O10 2.20 Å	6.9
5	C1-S2-C4-C5 -174°; S2-C4-C5-C6 -61°; C4-C5-C6-O7 -168°; C5-C6-O7-H19 -77°; C4-C5-N8-O9 51°; hydrogen bond O7-H···O10 2.24 Å	13.2